Reaction enthalpies from bond strengths (computed, isolated molecules, 298.15 K, bond dissociation enthalpies in kJ/mol, ±2 kJ/mol)

CC(=O)COC(=O)CC(=O)N=[N+]=[N-] + [H][H] (hydrogen) -> CC(=O)N=[N+]=[N-] + CC(=O)COC=O
Broken: C-C in CC(=O)COC(=O)CC(=O)N=[N+]=[N-] 366.5, H-H in [H][H] (hydrogen) 435.4
Formed: C-H in CC(=O)N=[N+]=[N-] 408.3, C-H in CC(=O)COC=O 419.6
ΔH = 801.9 - 827.9 = -26.0 kJ/mol